Calculated conformers (isolated molecules, atoms numbered as in the SMILES, hydrogens last, machine-learned potential, ±0.4 kJ/mol)

C[C@H](c1cnn[nH]1)C1(O[C@]2(OC(F)(F)F)CC[C@H]2Cl)CCCCC1:

conformer: shape, relative energy (kJ/mol)
1: C1-C2-C3-C4 98°; C1-C2-C8-O9 63°; C2-C8-O9-C10 -122°; C8-O9-C10-O11 -78°; O9-C10-O11-C12 -81°; C2 on C8 equatorial; O9 on C8 axial; hydrogen bond N7-H···O9 2.19 Å, 0.0
2: C1-C2-C3-C4 -3°; C1-C2-C8-O9 -172°; C2-C8-O9-C10 71°; C8-O9-C10-O11 -154°; O9-C10-O11-C12 -49°; C2 on C8 equatorial; O9 on C8 axial, 2.1
3: C1-C2-C3-C4 1°; C1-C2-C8-O9 -174°; C2-C8-O9-C10 97°; C8-O9-C10-O11 -47°; O9-C10-O11-C12 -90°; hydrogen bond N7-H···O9 2.23 Å, 8.1
4: C1-C2-C3-C4 -45°; C1-C2-C8-O9 -81°; C2-C8-O9-C10 41°; C8-O9-C10-O11 -63°; O9-C10-O11-C12 -84°; C2 on C8 equatorial; O9 on C8 axial, 13.0
5: C1-C2-C3-C4 -38°; C1-C2-C8-O9 176°; C2-C8-O9-C10 -160°; C8-O9-C10-O11 -62°; O9-C10-O11-C12 -88°; C2 on C8 equatorial; O9 on C8 axial, 15.5

C[C@H](c1cnn[nH]1)C1(O[C@@]2(OC(F)(F)F)CC[C@H]2Cl)CCCCC1:

1: C1-C2-C3-C4 107°; C1-C2-C8-O9 59°; C2-C8-O9-C10 -154°; C8-O9-C10-O11 -53°; O9-C10-O11-C12 -82°; C2 on C8 axial; O9 on C8 equatorial; hydrogen bond N7-H···O9 2.29 Å, 0.0
2: C1-C2-C3-C4 122°; C1-C2-C8-O9 64°; C2-C8-O9-C10 142°; C8-O9-C10-O11 -71°; O9-C10-O11-C12 157°; C2 on C8 axial; O9 on C8 equatorial, 6.6
3: C1-C2-C3-C4 -10°; C1-C2-C8-O9 -165°; C2-C8-O9-C10 137°; C8-O9-C10-O11 -73°; O9-C10-O11-C12 158°; C2 on C8 axial; O9 on C8 equatorial, 20.7
4: C1-C2-C3-C4 -30°; C1-C2-C8-O9 -177°; C2-C8-O9-C10 -147°; C8-O9-C10-O11 -62°; O9-C10-O11-C12 158°; C2 on C8 axial; O9 on C8 equatorial, 21.1
5: C1-C2-C3-C4 135°; C1-C2-C8-O9 65°; C2-C8-O9-C10 159°; C8-O9-C10-O11 38°; O9-C10-O11-C12 -156°; C2 on C8 axial; O9 on C8 equatorial, 27.7

C[C@H](c1cnn[nH]1)c1ncncc1/C=C/c1cnnc2c1CC2:

1: C1-C2-C3-C4 105°; C1-C2-C8-N9 63°; C12-C13-C14-C15 -35°; C14-C15-C16-C17 179°, 0.0
2: C1-C2-C3-C4 110°; C1-C2-C8-N9 41°; C12-C13-C14-C15 -32°; C14-C15-C16-C17 -179°, 1.3
3: C1-C2-C3-C4 100°; C1-C2-C8-N9 74°; C12-C13-C14-C15 35°; C14-C15-C16-C17 8°; hydrogen bond N7-H···N9 2.26 Å, 5.1
4: C1-C2-C3-C4 105°; C1-C2-C8-N9 70°; C12-C13-C14-C15 -140°; C14-C15-C16-C17 -176°, 5.2
5: C1-C2-C3-C4 104°; C1-C2-C8-N9 73°; C12-C13-C14-C15 36°; C14-C15-C16-C17 -10°; hydrogen bond N7-H···N9 2.30 Å, 5.6

C[C@H](c1cnn[nH]1)c1ncncc1/C=C\c1cnnc2c1CC2:

1: C1-C2-C3-C4 111°; C1-C2-C8-N9 55°; C12-C13-C14-C15 57°; C14-C15-C16-C17 -150°, 0.0
2: C1-C2-C3-C4 103°; C1-C2-C8-N9 67°; C12-C13-C14-C15 -52°; C14-C15-C16-C17 151°, 5.6
3: C1-C2-C3-C4 -35°; C1-C2-C8-N9 30°; C12-C13-C14-C15 55°; C14-C15-C16-C17 -153°, 7.9
4: C1-C2-C3-C4 8°; C1-C2-C8-N9 -111°; C12-C13-C14-C15 52°; C14-C15-C16-C17 -150°, 13.8
5: C1-C2-C3-C4 105°; C1-C2-C8-N9 67°; C12-C13-C14-C15 52°; C14-C15-C16-C17 36°, 15.0

C[C@H](c1cnnc(CO)n1)[C@H]1CNC[C@H]2NCC[C@H]12:

1: C1-C2-C3-C4 -38°; N6-C7-C8-O9 2°; C7-C8-O9-H27 -2°; C1-C2-C11-C12 67°; C2 on C11 equatorial; N16 on C15 equatorial; C18 on C19 equatorial; hydrogen bond O9-H···N6 2.03 Å, 0.0
2: C1-C2-C3-C4 166°; N6-C7-C8-O9 -1°; C7-C8-O9-H27 1°; C1-C2-C11-C12 -73°; C2 on C11 equatorial; N16 on C15 equatorial; C18 on C19 equatorial; hydrogen bond O9-H···N6 2.02 Å, 0.1
3: C1-C2-C3-C4 136°; N6-C7-C8-O9 -1°; C7-C8-O9-H27 1°; C1-C2-C11-C12 63°; C2 on C11 equatorial; N16 on C15 equatorial; C18 on C19 equatorial; hydrogen bond O9-H···N6 2.02 Å, 0.4
4: C1-C2-C3-C4 136°; N6-C7-C8-O9 175°; C7-C8-O9-H27 8°; C1-C2-C11-C12 64°; C2 on C11 equatorial; N16 on C15 equatorial; C18 on C19 equatorial; hydrogen bond O9-H···N10 2.03 Å, 1.8
5: C1-C2-C3-C4 -36°; N6-C7-C8-O9 -171°; C7-C8-O9-H27 -15°; C1-C2-C11-C12 67°; C2 on C11 equatorial; N16 on C15 equatorial; C18 on C19 equatorial; hydrogen bond O9-H···N10 2.04 Å, 2.3

C[C@H](c1cnnc(CO)n1)[C@H]1CNC[C@H]2NCC[C@@H]12:

1: C1-C2-C3-C4 116°; N6-C7-C8-O9 1°; C7-C8-O9-H27 -2°; C1-C2-C11-C12 179°; C2 on C11 equatorial; N16 on C15 equatorial; C18 on C19 axial; hydrogen bond O9-H···N6 2.03 Å, 0.0
2: C1-C2-C3-C4 119°; N6-C7-C8-O9 -1°; C7-C8-O9-H27 1°; C1-C2-C11-C12 63°; C2 on C11 equatorial; N16 on C15 equatorial; C18 on C19 axial; hydrogen bond O9-H···N6 2.02 Å, 8.5
3: C1-C2-C3-C4 152°; N6-C7-C8-O9 -1°; C7-C8-O9-H27 1°; C1-C2-C11-C12 -57°; C2 on C11 equatorial; N16 on C15 equatorial; C18 on C19 axial; hydrogen bond O9-H···N6 2.03 Å, 8.7
4: C1-C2-C3-C4 -55°; N6-C7-C8-O9 1°; C7-C8-O9-H27 -1°; C1-C2-C11-C12 68°; C2 on C11 equatorial; N16 on C15 equatorial; C18 on C19 axial; hydrogen bond O9-H···N6 2.03 Å, 11.0
5: C1-C2-C3-C4 151°; N6-C7-C8-O9 -171°; C7-C8-O9-H27 -10°; C1-C2-C11-C12 -56°; C2 on C11 equatorial; N16 on C15 equatorial; C18 on C19 axial; hydrogen bond O9-H···N10 2.03 Å, 12.2